Conformers (computed, isolated molecules, atoms numbered as in the SMILES, hydrogens last, machine-learned potential, ±0.1 kcal/mol):

CN(c1sccc1CN)c1n[nH]c2ccccc12

conformer: shape, relative energy (kcal/mol)
1: C1-N2-C3-S4 90°; C6-C7-C8-N9 57°; C7-C8-N9-H26 -178°; C1-N2-C10-N11 -3°, 0.00
2: C1-N2-C3-S4 -76°; C6-C7-C8-N9 -61°; C7-C8-N9-H26 -68°; C1-N2-C10-N11 -11°, 0.83
3: C1-N2-C3-S4 84°; C6-C7-C8-N9 95°; C7-C8-N9-H26 60°; C1-N2-C10-N11 7°, 0.89
4: C1-N2-C3-S4 -81°; C6-C7-C8-N9 77°; C7-C8-N9-H26 -56°; C1-N2-C10-N11 -6°, 1.42

N#C[C@@H](O)CC(N)=O

1: C2-C3-O4-H10 75°; C2-C3-C5-C6 -63°; C3-C5-C6-N7 143°; C5-C6-N7-H13 -10°; hydrogen bond O4-H···O8 1.90 Å, 0.00
2: C2-C3-O4-H10 -177°; C2-C3-C5-C6 178°; C3-C5-C6-N7 -171°; C5-C6-N7-H13 -176°; hydrogen bond O4-H···O8 2.01 Å, 0.47
3: C2-C3-O4-H10 -73°; C2-C3-C5-C6 169°; C3-C5-C6-N7 140°; C5-C6-N7-H13 -14°, 2.60
4: C2-C3-O4-H10 -61°; C2-C3-C5-C6 68°; C3-C5-C6-N7 -143°; C5-C6-N7-H13 12°, 3.24
5: C2-C3-O4-H10 -61°; C2-C3-C5-C6 170°; C3-C5-C6-N7 76°; C5-C6-N7-H13 -171°; hydrogen bond N7-H···O4 2.30 Å, 3.51

N#Cc1ccc([C@@H](N)CF)cc1

1: C5-C6-C7-N8 149°; C6-C7-N8-H16 -69°; C6-C7-C9-F10 178°, 0.00
2: C5-C6-C7-N8 146°; C6-C7-N8-H16 -55°; C6-C7-C9-F10 65°, 1.65
3: C5-C6-C7-N8 -47°; C6-C7-N8-H16 70°; C6-C7-C9-F10 -66°, 1.75
4: C5-C6-C7-N8 123°; C6-C7-N8-H16 175°; C6-C7-C9-F10 179°, 2.56
5: C5-C6-C7-N8 124°; C6-C7-N8-H16 52°; C6-C7-C9-F10 56°, 2.81

C=C[C@@H](OC(=O)CC#N)c1ccco1

1: C1-C2-C3-O4 3°; C2-C3-O4-C5 -153°; C3-O4-C5-O6 1°; O4-C5-C7-C8 -32°; C2-C3-C10-C11 140°, 0.00
2: C1-C2-C3-O4 120°; C2-C3-O4-C5 -155°; C3-O4-C5-O6 3°; O4-C5-C7-C8 -179°; C2-C3-C10-C11 141°, 0.22
3: C1-C2-C3-O4 121°; C2-C3-O4-C5 -155°; C3-O4-C5-O6 3°; O4-C5-C7-C8 32°; C2-C3-C10-C11 141°, 0.40
4: C1-C2-C3-O4 111°; C2-C3-O4-C5 -87°; C3-O4-C5-O6 -3°; O4-C5-C7-C8 32°; C2-C3-C10-C11 131°, 0.54
5: C1-C2-C3-O4 2°; C2-C3-O4-C5 -154°; C3-O4-C5-O6 3°; O4-C5-C7-C8 -175°; C2-C3-C10-C11 139°, 0.62

C#CC1CCN(C#N)CC1

1: differs in other angles, 0.00
2: differs in other angles, 6.45

O=C(O)N(B(O)O)c1ccco1

1: O1-C2-O3-H13 0°; O1-C2-N4-B5 -2°; C2-N4-B5-O6 -178°; N4-B5-O6-H14 179°; N4-B5-O7-H15 -1°; hydrogen bond O7-H···O1 1.84 Å, 0.00
2: O1-C2-O3-H13 -172°; O1-C2-N4-B5 4°; C2-N4-B5-O6 -2°; N4-B5-O6-H14 -1°; N4-B5-O7-H15 -179°; hydrogen bond O6-H···O1 1.81 Å, 3.02
3: O1-C2-O3-H13 -168°; O1-C2-N4-B5 5°; C2-N4-B5-O6 179°; N4-B5-O6-H14 -179°; N4-B5-O7-H15 -1°; hydrogen bond O7-H···O1 1.79 Å, 3.04
4: O1-C2-O3-H13 1°; O1-C2-N4-B5 -177°; C2-N4-B5-O6 178°; N4-B5-O6-H14 -179°; N4-B5-O7-H15 0°, 3.93
5: O1-C2-O3-H13 0°; O1-C2-N4-B5 -179°; C2-N4-B5-O6 178°; N4-B5-O6-H14 -2°; N4-B5-O7-H15 -1°, 4.50